## Vibrations, calculated (gas phase, harmonic)

### O=C(OCF)OC[SiH3], C3H7FO3Si

Harmonic vibrations (cm^-1): 35, 80, 85, 125, 128, 190, 253, 348, 421, 515, 576, 646, 702, 789, 804, 868, 937, 959, 959, 974, 1033, 1090, 1166, 1204, 1254, 1287, 1323, 1347, 1467, 1485, 1522, 1827, 2263, 2274, 2280, 3056, 3107, 3110, 3186
Zero-point energy: 2.832 eV
Entropy at 298.15 K (vibrations below 60 cm^-1 counted as 60): 407.4 J/(mol K)
Rotational constants (GHz): 5.687, 0.643, 0.615

### C1C[C@@H]2[C@@H]3COCN[C@@H]3[C@@H]2NCN1, C9H17N3O

Harmonic vibrations (cm^-1): 29, 110, 134, 192, 214, 262, 296, 304, 369, 382, 436, 458, 502, 520, 562, 615, 691, 735, 777, 792, 822, 854, 869, 874, 902, 923, 948, 973, 987, 1014, 1039, 1064, 1073, 1086, 1092, 1140, 1158, 1170, 1194, 1208, 1216, 1224, 1241, 1249, 1279, 1282, 1297, 1300, 1321, 1338, 1340, 1353, 1364, 1376, 1388, 1405, 1407, 1418, 1425, 1467, 1484, 1488, 1499, 1511, 1522, 1524, 1531, 2973, 2976, 3010, 3024, 3028, 3040, 3048, 3063, 3078, 3081, 3085, 3091, 3096, 3108, 3487, 3518, 3524
Zero-point energy: 7.392 eV
Entropy at 298.15 K (vibrations below 60 cm^-1 counted as 60): 423.4 J/(mol K)
Rotational constants (GHz): 1.643, 0.580, 0.506

### C1C[C@@H]2[C@@H]3COCN[C@@H]3[C@H]2NCN1, C9H17N3O

Harmonic vibrations (cm^-1): 84, 101, 161, 176, 218, 274, 286, 358, 376, 389, 433, 455, 479, 526, 550, 555, 663, 673, 711, 760, 777, 833, 852, 881, 913, 938, 954, 967, 996, 1008, 1039, 1050, 1074, 1095, 1099, 1118, 1144, 1168, 1178, 1182, 1202, 1224, 1227, 1249, 1263, 1274, 1279, 1298, 1331, 1341, 1361, 1363, 1381, 1382, 1404, 1406, 1415, 1422, 1454, 1482, 1489, 1492, 1502, 1503, 1509, 1510, 1518, 2974, 3000, 3008, 3019, 3030, 3035, 3045, 3063, 3080, 3082, 3090, 3096, 3108, 3134, 3539, 3545, 3547
Zero-point energy: 7.388 eV
Entropy at 298.15 K (vibrations below 60 cm^-1 counted as 60): 421.2 J/(mol K)
Rotational constants (GHz): 1.624, 0.569, 0.474

### C1C[C@@H]2[C@@H]3COCN[C@H]3[C@H]2NCN1, C9H17N3O

Harmonic vibrations (cm^-1): 98, 99, 152, 241, 248, 256, 294, 326, 360, 398, 420, 461, 472, 498, 545, 566, 682, 733, 775, 786, 843, 851, 856, 874, 901, 921, 950, 970, 992, 1025, 1047, 1060, 1076, 1105, 1121, 1137, 1139, 1156, 1186, 1201, 1206, 1221, 1240, 1258, 1293, 1299, 1318, 1320, 1333, 1345, 1357, 1365, 1373, 1390, 1405, 1413, 1417, 1424, 1430, 1470, 1481, 1486, 1492, 1503, 1504, 1513, 1516, 2948, 2988, 2996, 2998, 3020, 3035, 3039, 3043, 3067, 3083, 3090, 3102, 3106, 3140, 3500, 3510, 3576
Zero-point energy: 7.404 eV
Entropy at 298.15 K (vibrations below 60 cm^-1 counted as 60): 418.0 J/(mol K)
Rotational constants (GHz): 1.815, 0.516, 0.433

### C1C[C@@H]2[C@H]3COCN[C@@H]3[C@@H]2NCN1, C9H17N3O

Harmonic vibrations (cm^-1): 85, 109, 140, 188, 254, 287, 293, 339, 366, 388, 398, 444, 503, 524, 544, 610, 621, 726, 774, 793, 825, 846, 870, 885, 900, 944, 961, 981, 1008, 1019, 1046, 1057, 1077, 1103, 1109, 1124, 1149, 1174, 1191, 1196, 1211, 1215, 1243, 1248, 1270, 1279, 1302, 1308, 1326, 1344, 1359, 1362, 1374, 1386, 1392, 1398, 1407, 1419, 1436, 1470, 1484, 1485, 1489, 1501, 1504, 1513, 1523, 2970, 2971, 2990, 3013, 3020, 3023, 3027, 3044, 3057, 3073, 3078, 3092, 3107, 3140, 3488, 3492, 3520
Zero-point energy: 7.390 eV
Entropy at 298.15 K (vibrations below 60 cm^-1 counted as 60): 419.6 J/(mol K)
Rotational constants (GHz): 1.806, 0.523, 0.443